Calculated conformers (gas phase, atoms numbered as in the SMILES, hydrogens last, machine-learned potential, ±0.4 kJ/mol)

C[C@@](S)(c1nnc(/C=N/O)c(N)c1C(=O)O)[C@@H](Cl)S(C)(=O)=O:

conformer  shape                                                                                                                                                               ΔE (kJ/mol)
1          C1-C2-S3-H26 177°; C1-C2-C4-N5 91°; N6-C7-C8-N9 179°; C8-N9-O10-H28 -180°; C7-C11-N12-H29 5°; hydrogen bond N12-H···N9 1.98 Å; hydrogen bond N12-H···O15 2.06 Å     0.0
2          C1-C2-S3-H26 170°; C1-C2-C4-N5 95°; N6-C7-C8-N9 180°; C8-N9-O10-H28 -179°; C7-C11-N12-H29 8°; hydrogen bond N12-H···N9 1.97 Å                                       7.1
3          C1-C2-S3-H26 -49°; C1-C2-C4-N5 -136°; N6-C7-C8-N9 179°; C8-N9-O10-H28 -179°; C7-C11-N12-H29 170°; hydrogen bond N12-H···N9 1.94 Å                                   11.2
4          C1-C2-S3-H26 -55°; C1-C2-C4-N5 160°; N6-C7-C8-N9 -179°; C8-N9-O10-H28 179°; C7-C11-N12-H29 -6°; hydrogen bond N12-H···N9 1.98 Å; hydrogen bond N12-H···O15 2.13 Å   18.0
5          C1-C2-S3-H26 -42°; C1-C2-C4-N5 -170°; N6-C7-C8-N9 179°; C8-N9-O10-H28 180°; C7-C11-N12-H29 168°; hydrogen bond N12-H···O15 2.10 Å; hydrogen bond N12-H···N9 1.98 Å  18.8

C[C@@](S)(c1nnc(/C=N/O)c(N)c1C(=O)O)[C@H](Cl)S(C)(=O)=O:

conformer  shape                                                                                                                                                                 ΔE (kJ/mol)
1          C1-C2-S3-H26 178°; C1-C2-C4-N5 161°; N6-C7-C8-N9 -179°; C8-N9-O10-H28 -179°; C7-C11-N12-H29 -4°; hydrogen bond N12-H···N9 1.97 Å; hydrogen bond N12-H···O15 2.04 Å    0.0
2          C1-C2-S3-H26 -46°; C1-C2-C4-N5 159°; N6-C7-C8-N9 -179°; C8-N9-O10-H28 -180°; C7-C11-N12-H29 -167°; hydrogen bond N12-H···O15 2.06 Å; hydrogen bond N12-H···N9 1.98 Å  2.5
3          C1-C2-S3-H26 -69°; C1-C2-C4-N5 20°; N6-C7-C8-N9 -179°; C8-N9-O10-H28 180°; C7-C11-N12-H29 -167°; hydrogen bond N12-H···N9 1.96 Å                                      6.9
4          C1-C2-S3-H26 1°; C1-C2-C4-N5 85°; N6-C7-C8-N9 180°; C8-N9-O10-H28 -180°; C7-C11-N12-H29 169°; hydrogen bond N12-H···O15 2.05 Å; hydrogen bond N12-H···N9 1.97 Å       7.0
5          C1-C2-S3-H26 177°; C1-C2-C4-N5 160°; N6-C7-C8-N9 -179°; C8-N9-O10-H28 -180°; C7-C11-N12-H29 -167°; hydrogen bond N12-H···O15 2.06 Å; hydrogen bond N12-H···N9 1.97 Å  7.3

C[C@@](S)(c1nnc(/C=N\O)c(N)c1C(=O)O)[C@@H](Cl)S(C)(=O)=O:

conformer  shape                                                                                                                                                                                                 ΔE (kJ/mol)
1          C1-C2-S3-H26 -166°; C1-C2-C4-N5 59°; N6-C7-C8-N9 140°; C8-N9-O10-H28 -175°; C7-C11-N12-H29 29°; hydrogen bond N12-H···O10 1.94 Å; hydrogen bond N12-H···O15 2.09 Å; hydrogen bond O16-H···O21 1.81 Å  0.0
2          C1-C2-S3-H26 -35°; C1-C2-C4-N5 62°; N6-C7-C8-N9 -138°; C8-N9-O10-H28 176°; C7-C11-N12-H29 -26°; hydrogen bond N12-H···O10 1.94 Å; hydrogen bond N12-H···O15 2.07 Å; hydrogen bond O16-H···O22 1.74 Å  0.2
3          C1-C2-S3-H26 -47°; C1-C2-C4-N5 -139°; N6-C7-C8-N9 136°; C8-N9-O10-H28 -176°; C7-C11-N12-H29 167°; hydrogen bond N12-H···O15 2.01 Å; hydrogen bond N12-H···O10 1.93 Å                                  9.8
4          C1-C2-S3-H26 -10°; C1-C2-C4-N5 90°; N6-C7-C8-N9 -139°; C8-N9-O10-H28 176°; C7-C11-N12-H29 -28°; hydrogen bond N12-H···O10 1.95 Å; hydrogen bond N12-H···O15 1.99 Å                                    10.4
5          C1-C2-S3-H26 169°; C1-C2-C4-N5 -178°; N6-C7-C8-N9 139°; C8-N9-O10-H28 -175°; C7-C11-N12-H29 27°; hydrogen bond N12-H···O10 1.92 Å; hydrogen bond N12-H···O15 2.13 Å                                   19.4

C[C@@H](S)C1CCCC1:

conformer  shape                                 ΔE (kJ/mol)
1          C1-C2-S3-H13 -174°; C1-C2-C4-C5 178°  0.0
2          C1-C2-S3-H13 -50°; C1-C2-C4-C5 177°   0.3
3          C1-C2-S3-H13 -38°; C1-C2-C4-C5 -58°   3.1
4          C1-C2-S3-H13 61°; C1-C2-C4-C5 62°     5.1